Calculated bond dissociation enthalpy by substituent (gas phase, 298.15 K, ±0.02 eV)

| substituent | molecule | product | bond dissociation enthalpy (eV) |
| --- | --- | --- | --- |
| acetoxy | CC(=O)OC(=O)CCC(=O)CC(=O)O | CC(=O)OC(=O)[CH]CC(=O)CC(=O)O + [H] | 4.004 |
| formyl | O=CC(=O)CCC(=O)CC(=O)O | O=CC(=O)[CH]CC(=O)CC(=O)O + [H] | 4.009 |
| H | O=CCCC(=O)CC(=O)O | O=C[CH]CC(=O)CC(=O)O + [H] | 4.024 |
| ethyl | CCC(=O)CCC(=O)CC(=O)O | CCC(=O)[CH]CC(=O)CC(=O)O + [H] | 4.065 |
| 4-methylphenyl | Cc1ccc(C(=O)CCC(=O)CC(=O)O)cc1 | Cc1ccc(C(=O)[CH]CC(=O)CC(=O)O)cc1 + [H] | 4.097 |
| trifluoromethoxy | O=C(O)CC(=O)CCC(=O)OC(F)(F)F | O=C(O)CC(=O)C[CH]C(=O)OC(F)(F)F + [H] | 4.177 |

| substituent | molecule | product | bond dissociation enthalpy (eV) |
| --- | --- | --- | --- |
| trimethylsilyl | COCC(O)(C#N)C[Si](C)(C)C | COC[C](C#N)C[Si](C)(C)C + [OH] | 3.702 |
| H | COCC(C)(O)C#N | COC[C](C)C#N + [OH] | 3.788 |
| cyanomethyl | COCC(O)(C#N)CCC#N | COC[C](C#N)CCC#N + [OH] | 3.789 |
| vinyl | C=CCC(O)(C#N)COC | C=CC[C](C#N)COC + [OH] | 3.804 |
| dimethylamino | COCC(O)(C#N)CN(C)C | COC[C](C#N)CN(C)C + [OH] | 3.833 |
| aminomethyl | COCC(O)(C#N)CCN | COC[C](C#N)CCN + [OH] | 3.871 |

| substituent | molecule | product | bond dissociation enthalpy (eV) |
| --- | --- | --- | --- |
| tert-butyl | CC(C)(C)CSCc1ccccc1 | CC(C)(C)CS[CH]c1ccccc1 + [H] | 3.617 |
| ethyl | CCCSCc1ccccc1 | CCCS[CH]c1ccccc1 + [H] | 3.633 |
| cyclopropyl | c1ccc(CSCC2CC2)cc1 | [CH](SCC1CC1)c1ccccc1 + [H] | 3.663 |
| vinyl | C=CCSCc1ccccc1 | C=CCS[CH]c1ccccc1 + [H] | 3.672 |
| methoxy | COCSCc1ccccc1 | COCS[CH]c1ccccc1 + [H] | 3.683 |
| hydroxy | OCSCc1ccccc1 | OCS[CH]c1ccccc1 + [H] | 3.696 |
| oxiranyl | c1ccc(CSCC2CO2)cc1 | [CH](SCC1CO1)c1ccccc1 + [H] | 3.696 |
| acetamido | CC(=O)NCSCc1ccccc1 | CC(=O)NCS[CH]c1ccccc1 + [H] | 3.697 |
| isopropyl | CC(C)CSCc1ccccc1 | CC(C)CS[CH]c1ccccc1 + [H] | 3.702 |
| carbamoyl | NC(=O)CSCc1ccccc1 | NC(=O)CS[CH]c1ccccc1 + [H] | 3.702 |
| ethynyl | C#CCSCc1ccccc1 | C#CCS[CH]c1ccccc1 + [H] | 3.714 |
| fluoro | FCSCc1ccccc1 | FCS[CH]c1ccccc1 + [H] | 3.720 |
| benzyl | c1ccc(CCSCc2ccccc2)cc1 | [CH](SCCc1ccccc1)c1ccccc1 + [H] | 3.721 |
| carboxy | O=C(O)CSCc1ccccc1 | O=C(O)CS[CH]c1ccccc1 + [H] | 3.731 |
| chloro | ClCSCc1ccccc1 | ClCS[CH]c1ccccc1 + [H] | 3.742 |
| bromo | BrCSCc1ccccc1 | BrCS[CH]c1ccccc1 + [H] | 3.747 |
| cyano | N#CCSCc1ccccc1 | N#CCS[CH]c1ccccc1 + [H] | 3.769 |
| phenyl | c1ccc(CSCc2ccccc2)cc1 | [CH](SCc1ccccc1)c1ccccc1 + [H] | 3.771 |
| nitro | O=[N+]([O-])CSCc1ccccc1 | O=[N+]([O-])CS[CH]c1ccccc1 + [H] | 3.784 |
| methylsulfonyl | CS(=O)(=O)CSCc1ccccc1 | CS(=O)(=O)CS[CH]c1ccccc1 + [H] | 3.786 |